A relaxed molecule: computed positions (Å); atoms in no particular order

19
C7H8N2OS
S 0.899 -2.068 -1.494
N 0.513 0.870 2.845
C 1.599 -1.242 -2.820
C -1.943 -0.088 0.439
H -2.634 -0.523 1.148
C 0.259 -0.612 -0.843
C -0.771 0.729 2.410
H 2.161 -1.787 -3.561
C -0.553 -0.630 0.389
N -0.842 0.674 0.997
H 1.203 1.188 2.191
O -1.733 0.660 3.140
H 0.632 1.110 3.812
H 1.710 0.800 -3.500
H -0.344 -1.436 1.082
C 1.351 0.098 -2.763
H 0.279 1.469 -1.379
C 0.581 0.462 -1.626
H -2.363 0.328 -0.466

Bonds of each atom but hydrogen, with their lengths:
S1: C3 1.712, C6 1.719
N2: C7 1.363, H11 1.002, H13 1.003
C3: S1 1.712, H8 1.078, C16 1.364
C4: H5 1.081, C9 1.493, N10 1.451, H19 1.081
C6: S1 1.719, C9 1.476, C18 1.368
C7: N2 1.363, N10 1.416, O12 1.210
C9: C4 1.493, C6 1.476, N10 1.468, H15 1.083
N10: C4 1.451, C7 1.416, C9 1.468
O12: C7 1.210
C16: C3 1.364, H14 1.079, C18 1.421
C18: C6 1.368, C16 1.421, H17 1.080

Double bond: C7=O12
Aromatic bonds: S1:C3, S1:C6, C3:C16, C6:C18, C16:C18

SMILES: NC(=O)N1C[C@H]1c1cccs1

Atoms in the order of the SMILES: N2, C7, O12, N10, C4, C9, C6, C18, C16, C3, S1